Calculated conformers (gas phase, atoms numbered as in the SMILES, hydrogens last, ±0.4 kJ/mol)

**N#C[C@@H]1C[C@@H]2CCS[C@H]2[C@H]1C(=O)N[C@H]1CCCO1**

| conformer | shape | relative energy (kJ/mol) |
| --- | --- | --- |
| 1 | C9-C10-C11-O12 86°; C10-C11-N13-C14 165°; C11-N13-C14-C15 81° | 0.0 |
| 2 | C9-C10-C11-O12 142°; C10-C11-N13-C14 176°; C11-N13-C14-C15 84° | 2.6 |
| 3 | C9-C10-C11-O12 84°; C10-C11-N13-C14 166°; C11-N13-C14-C15 70° | 3.4 |

**OB(O)[C@@H]1C[C@@H](CSC2CCNCC2)c2cccnc21**

| conformer | shape | relative energy (kJ/mol) |
| --- | --- | --- |
| 1 | H21-O1-B2-O3 0°; O1-B2-O3-H22 177°; O1-B2-C4-C5 -35°; C5-C6-C7-S8 180°; C6-C7-S8-C9 100°; S8 on C9 equatorial; hydrogen bond O3-H···N19 1.94 Å | 0.0 |
| 2 | H21-O1-B2-O3 177°; O1-B2-O3-H22 -179°; O1-B2-C4-C5 147°; C5-C6-C7-S8 -176°; C6-C7-S8-C9 -168°; S8 on C9 equatorial; hydrogen bond O1-H···N19 1.95 Å | 11.8 |
| 3 | H21-O1-B2-O3 3°; O1-B2-O3-H22 -2°; O1-B2-C4-C5 -133°; C5-C6-C7-S8 -170°; C6-C7-S8-C9 96°; S8 on C9 equatorial | 39.1 |
| 4 | H21-O1-B2-O3 3°; O1-B2-O3-H22 -2°; O1-B2-C4-C5 -139°; C5-C6-C7-S8 -167°; C6-C7-S8-C9 77°; S8 on C9 axial | 39.3 |

**OB(O)[C@@H]1C[C@H](CSC2CCNCC2)c2cccnc21**

| conformer | shape | relative energy (kJ/mol) |
| --- | --- | --- |
| 1 | H21-O1-B2-O3 2°; O1-B2-O3-H22 176°; O1-B2-C4-C5 -20°; C5-C6-C7-S8 73°; C6-C7-S8-C9 -160°; S8 on C9 axial; hydrogen bond O3-H···N19 2.10 Å | 0.0 |
| 2 | H21-O1-B2-O3 -179°; O1-B2-O3-H22 -174°; O1-B2-C4-C5 158°; C5-C6-C7-S8 -48°; C6-C7-S8-C9 -98°; S8 on C9 equatorial; hydrogen bond O1-H···N19 2.02 Å | 7.0 |
| 3 | H21-O1-B2-O3 -179°; O1-B2-O3-H22 177°; O1-B2-C4-C5 -34°; C5-C6-C7-S8 61°; C6-C7-S8-C9 68°; S8 on C9 axial; hydrogen bond O3-H···N19 1.96 Å | 8.3 |
| 4 | H21-O1-B2-O3 3°; O1-B2-O3-H22 179°; O1-B2-C4-C5 -126°; C5-C6-C7-S8 -69°; C6-C7-S8-C9 138°; S8 on C9 axial | 11.7 |
| 5 | H21-O1-B2-O3 1°; O1-B2-O3-H22 176°; O1-B2-C4-C5 -21°; C5-C6-C7-S8 178°; C6-C7-S8-C9 179°; hydrogen bond O3-H···N19 2.10 Å | 25.0 |

**CC#C/C(O)=C\C(C)=O**

| conformer | shape | relative energy (kJ/mol) |
| --- | --- | --- |
| 1 | C3-C4-O5-H13 0°; C4-C6-C7-C8 -180° | 0.0 |
| 2 | C3-C4-O5-H13 0°; C4-C6-C7-C8 -1° | 0.4 |
| 3 | C3-C4-O5-H13 180°; C4-C6-C7-C8 0° | 3.0 |
| 4 | C3-C4-O5-H13 180°; C4-C6-C7-C8 -178° | 7.7 |

17
CC#C/C(O)=C\C(C)=O conformer 1, 0.0 kJ/mol
C -1.268 -2.047 -2.611
C -0.470 -1.586 -1.483
C 0.147 -1.134 -0.548
C 0.941 -0.722 0.559
O 1.863 -1.626 0.989
C 0.854 0.460 1.199
C -0.095 1.523 0.837
C -0.014 2.769 1.686
O -0.895 1.430 -0.075
H -1.940 -2.845 -2.301
H -1.864 -1.226 -3.003
H -0.630 -2.426 -3.407
H 1.800 -2.405 0.430
H 1.529 0.626 2.027
H -0.747 3.492 1.342
H -0.200 2.521 2.731
H 0.987 3.197 1.627

17
CC#C/C(O)=C\C(C)=O conformer 2, 0.4 kJ/mol
C -0.088 -1.669 2.528
C -0.390 -0.635 1.548
C -0.601 0.200 0.700
C -0.945 1.237 -0.218
O -1.934 2.075 0.208
C -0.409 1.467 -1.432
C 0.654 0.720 -2.118
C 1.319 -0.470 -1.475
O 0.993 1.086 -3.231
H -0.965 -2.283 2.722
H 0.708 -2.314 2.161
H 0.236 -1.226 3.468
H -2.215 1.793 1.082
H -0.803 2.305 -1.991
H 2.070 -0.846 -2.163
H 1.783 -0.191 -0.530
H 0.588 -1.249 -1.259

17
CC#C/C(O)=C\C(C)=O conformer 3, 3.0 kJ/mol
C 0.357 -3.073 -0.349
C 0.444 -1.641 -0.598
C 0.500 -0.448 -0.779
C 0.605 0.945 -1.060
O 1.298 1.164 -2.211
C 0.107 1.961 -0.324
C -0.658 1.914 0.930
C -1.001 0.607 1.594
O -1.014 2.971 1.424
H 0.597 -3.295 0.689
H 1.051 -3.614 -0.987
H -0.650 -3.434 -0.552
H 1.343 2.112 -2.363
H 0.274 2.972 -0.679
H -0.098 0.051 1.841
H -1.591 -0.020 0.927
H -1.564 0.828 2.496

17
CC#C/C(O)=C\C(C)=O conformer 4, 7.7 kJ/mol
C 0.165 -3.417 -1.185
C 0.441 -1.993 -1.071
C 0.632 -0.809 -0.936
C 0.883 0.583 -0.812
O 1.788 1.024 -1.724
C 0.307 1.406 0.091
C -0.684 0.994 1.098
C -1.218 2.115 1.959
O -1.064 -0.152 1.246
H 0.930 -3.994 -0.669
H 0.151 -3.725 -2.229
H -0.800 -3.648 -0.739
H 1.916 1.969 -1.595
H 0.585 2.454 0.073
H -0.401 2.598 2.496
H -1.691 2.874 1.334
H -1.939 1.719 2.666

**CN(C)C/C=C/CN**

| conformer | shape | relative energy (kJ/mol) |
| --- | --- | --- |
| 1 | C1-N2-C4-C5 68°; N2-C4-C5-C6 -125°; C5-C6-C7-N8 -123°; C6-C7-N8-H21 -177° | 0.0 |
| 2 | C1-N2-C4-C5 170°; N2-C4-C5-C6 125°; C5-C6-C7-N8 -122°; C6-C7-N8-H21 -177° | 0.3 |
| 3 | C1-N2-C4-C5 170°; N2-C4-C5-C6 124°; C5-C6-C7-N8 116°; C6-C7-N8-H21 -53° | 0.6 |
| 4 | C1-N2-C4-C5 68°; N2-C4-C5-C6 -126°; C5-C6-C7-N8 115°; C6-C7-N8-H21 63° | 0.7 |
| 5 | C1-N2-C4-C5 163°; N2-C4-C5-C6 -15°; C5-C6-C7-N8 -116°; C6-C7-N8-H21 -63° | 4.5 |

**CN(c1cccc(P(C)C)c1)c1ccnc2ccc3c(c12)OCC3**

| conformer | shape | relative energy (kJ/mol) |
| --- | --- | --- |
| 1 | C1-N2-C3-C4 58°; C6-C7-P8-C9 107°; C1-N2-C12-C13 15° | 0.0 |
| 2 | C1-N2-C3-C4 -6°; C6-C7-P8-C9 113°; C1-N2-C12-C13 82° | 1.6 |
| 3 | C1-N2-C3-C4 -5°; C6-C7-P8-C9 -76°; C1-N2-C12-C13 79° | 3.2 |
| 4 | C1-N2-C3-C4 -7°; C6-C7-P8-C9 52°; C1-N2-C12-C13 87° | 5.9 |
| 5 | C1-N2-C3-C4 -4°; C6-C7-P8-C9 -67°; C1-N2-C12-C13 111° | 7.7 |